# Conformers of COC(=O)[C@H]1CCC[C@@H](OC(C)=O)O1, calculated (isolated molecules, atoms numbered as in the SMILES, hydrogens last, machine-learned potential, ±0.4 kJ/mol)

| conformer | shape | relative energy (kJ/mol) |
| --- | --- | --- |
| 1 | C1-O2-C3-O4 1°; O2-C3-C5-C6 -114°; C8-C9-O10-C11 -159°; C9-O10-C11-C12 -176°; C3 on C5 equatorial; O10 on C9 equatorial | 0.00 |
| 2 | C1-O2-C3-O4 0°; O2-C3-C5-C6 72°; C8-C9-O10-C11 -160°; C9-O10-C11-C12 -174°; C3 on C5 equatorial; O10 on C9 equatorial | 0.10 |
| 3 | C1-O2-C3-O4 1°; O2-C3-C5-C6 -103°; C8-C9-O10-C11 -85°; C9-O10-C11-C12 -178°; C3 on C5 equatorial; O10 on C9 equatorial | 4.15 |
| 4 | C1-O2-C3-O4 0°; O2-C3-C5-C6 69°; C8-C9-O10-C11 -86°; C9-O10-C11-C12 -179°; C3 on C5 equatorial; O10 on C9 equatorial | 4.66 |